Conformers, computed (gas phase, atoms numbered as in the SMILES, hydrogens last, ±0.4 kJ/mol)

**CCCc1cccc(S(C)(=O)=O)c1**

conformer,shape,relative energy (kJ/mol)
1,C1-C2-C3-C4 180°; C2-C3-C4-C5 -90°; C7-C8-S9-C10 -90°,0.0
2,C1-C2-C3-C4 64°; C2-C3-C4-C5 75°; C7-C8-S9-C10 92°,0.1
3,C1-C2-C3-C4 -64°; C2-C3-C4-C5 105°; C7-C8-S9-C10 92°,0.2
4,C1-C2-C3-C4 180°; C2-C3-C4-C5 90°; C7-C8-S9-C10 -90°,0.3
5,C1-C2-C3-C4 63°; C2-C3-C4-C5 -105°; C7-C8-S9-C10 89°,0.5

**CCCc1cccc(SC)c1**

conformer,shape,relative energy (kJ/mol)
1,C1-C2-C3-C4 -180°; C2-C3-C4-C5 -89°; C7-C8-S9-C10 1°,0.0
2,C1-C2-C3-C4 64°; C2-C3-C4-C5 80°; C7-C8-S9-C10 -178°,0.2
3,C1-C2-C3-C4 180°; C2-C3-C4-C5 89°; C7-C8-S9-C10 59°,4.1
4,C1-C2-C3-C4 180°; C2-C3-C4-C5 88°; C7-C8-S9-C10 125°,4.1
5,C1-C2-C3-C4 -179°; C2-C3-C4-C5 91°; C7-C8-S9-C10 -122°,4.2

**CCCc1cccc([SiH3])c1**

conformer,shape,relative energy (kJ/mol)
1,C1-C2-C3-C4 -180°; C2-C3-C4-C5 87°,0.0
2,C1-C2-C3-C4 -180°; C2-C3-C4-C5 90°,0.0
3,C1-C2-C3-C4 64°; C2-C3-C4-C5 75°,0.1

**CCc1cccc(C#N)c1**

conformer,shape,relative energy (kJ/mol)
1,C1-C2-C3-C4 88°,0.0
2,C1-C2-C3-C4 -1°,3.3